Calculated positions (Å) and forces (eV/Å, ±0.009), a distorted molecule. Atoms in the order of the SMILES, hydrogens last

C#Cc1cccnc1C(C)C

Energy above the relaxed shape: 4.367 eV

{"atoms": ["C", "C", "C", "C", "C", "C", "N", "C", "C", "C", "C", "H", "H", "H", "H", "H", "H", "H", "H", "H", "H", "H"],
 "positions": [[-1.158, 0.793, -3.062], [-1.108, 0.232, -1.964], [-1.141, -0.347, -0.756], [-2.147, -1.06, -0.273], [-2.32, -1.747, 1.099], [-1.102, -1.488, 1.942], [-0.048, -0.858, 1.538], [0.007, -0.171, 0.22], [1.247, 0.549, -0.232], [2.481, -0.081, 0.239], [0.964, 1.939, 0.264], [-1.21, 1.218, -4.027], [-3.09, -1.046, -1.004], [-3.112, -2.472, 1.374], [-1.138, -2.069, 2.752], [1.276, 0.708, -1.234], [2.522, -0.103, 1.435], [2.553, -1.008, -0.113], [3.314, 0.411, 0.025], [0.095, 2.479, 0.109], [0.936, 1.936, 1.523], [2.028, 2.576, 0.245]],
 "forces": [[0.142, -1.254, 2.26], [-0.298, 2.699, -5.439], [4.984, 0.258, 5.925], [-7.025, -3.467, 2.094], [3.892, 2.885, -2.489], [-4.559, -0.405, -5.497], [2.07, 3.343, -3.738], [-2.474, -3.656, 0.76], [-2.266, 0.658, 2.962], [-2.085, 1.19, 5.783], [5.69, 1.665, 6.099], [0.044, 0.16, -0.231], [1.932, -0.589, 1.689], [0.521, 0.953, -0.368], [0.743, -1.526, 3.713], [-0.254, -0.49, -3.275], [-0.408, -0.243, -2.506], [0.294, -3.918, -1.221], [3.488, 2.441, -1.43], [-1.476, 0.818, -1.444], [-0.036, -0.474, -2.931], [-2.919, -1.046, -0.712]]}